Calculated conformers (gas phase, atoms numbered as in the SMILES, hydrogens last, ±0.004 eV)

CC(C)C1=NOCC1:

conformer	shape	energy above the lowest (eV)
1	C1-C2-C4-N5 -116°	0.000
2	C1-C2-C4-N5 -7°	0.008

C=C[C@H](F)OC/C=C/C1CCC1:

conformer	shape	energy above the lowest (eV)
1	C1-C2-C3-F4 131°; C2-C3-O5-C6 -171°; C3-O5-C6-C7 70°; O5-C6-C7-C8 -120°; C7-C8-C9-C10 129°	0.000
2	C1-C2-C3-F4 -8°; C2-C3-O5-C6 -171°; C3-O5-C6-C7 68°; O5-C6-C7-C8 -121°; C7-C8-C9-C10 -129°	0.003
3	C1-C2-C3-F4 -115°; C2-C3-O5-C6 -173°; C3-O5-C6-C7 69°; O5-C6-C7-C8 -119°; C7-C8-C9-C10 132°	0.028
4	C1-C2-C3-F4 -8°; C2-C3-O5-C6 -171°; C3-O5-C6-C7 178°; O5-C6-C7-C8 -123°; C7-C8-C9-C10 -129°	0.036
5	C1-C2-C3-F4 -7°; C2-C3-O5-C6 -172°; C3-O5-C6-C7 171°; O5-C6-C7-C8 -2°; C7-C8-C9-C10 127°	0.040

C=Cc1cc(/C=N/O)ccc1NN:

conformer	shape	energy above the lowest (eV)
1	C1-C2-C3-C4 40°; C4-C5-C6-N7 180°; C6-N7-O8-H19 179°; C10-C11-N12-N13 -18°; C11-N12-N13-H23 -36°	0.000
2	C1-C2-C3-C4 -40°; C4-C5-C6-N7 1°; C6-N7-O8-H19 180°; C10-C11-N12-N13 14°; C11-N12-N13-H23 -148°	0.031
3	C1-C2-C3-C4 -39°; C4-C5-C6-N7 -180°; C6-N7-O8-H19 -180°; C10-C11-N12-N13 -27°; C11-N12-N13-H23 -35°	0.033
4	C1-C2-C3-C4 -33°; C4-C5-C6-N7 178°; C6-N7-O8-H19 180°; C10-C11-N12-N13 116°; C11-N12-N13-H23 -28°	0.071

C=Cc1cc(/C=N\O)ccc1NN:

conformer	shape	energy above the lowest (eV)
1	C1-C2-C3-C4 -38°; C4-C5-C6-N7 5°; C6-N7-O8-H19 180°; C10-C11-N12-N13 17°; C11-N12-N13-H23 -81°	0.000
2	C1-C2-C3-C4 -40°; C4-C5-C6-N7 178°; C6-N7-O8-H19 -180°; C10-C11-N12-N13 17°; C11-N12-N13-H23 -81°	0.000
3	C1-C2-C3-C4 -40°; C4-C5-C6-N7 178°; C6-N7-O8-H19 -180°; C10-C11-N12-N13 -26°; C11-N12-N13-H23 -36°	0.034
4	C1-C2-C3-C4 38°; C4-C5-C6-N7 -5°; C6-N7-O8-H19 -179°; C10-C11-N12-N13 -13°; C11-N12-N13-H23 -93°	0.035
5	C1-C2-C3-C4 39°; C4-C5-C6-N7 -178°; C6-N7-O8-H19 -180°; C10-C11-N12-N13 -13°; C11-N12-N13-H23 -93°	0.043

C=C[C@H](CC(=O)O)S/C=C/CO:

conformer	shape	energy above the lowest (eV)
1	C1-C2-C3-C4 -119°; C2-C3-C4-C5 72°; C3-C4-C5-O6 26°; C4-C5-O7-H19 -178°; C2-C3-S8-C9 -62°	0.000
2	C1-C2-C3-C4 10°; C2-C3-C4-C5 61°; C3-C4-C5-O6 -133°; C4-C5-O7-H19 179°; C2-C3-S8-C9 63°	0.017
3	C1-C2-C3-C4 9°; C2-C3-C4-C5 64°; C3-C4-C5-O6 -131°; C4-C5-O7-H19 180°; C2-C3-S8-C9 -163°	0.032
4	C1-C2-C3-C4 6°; C2-C3-C4-C5 170°; C3-C4-C5-O6 -37°; C4-C5-O7-H19 178°; C2-C3-S8-C9 54°	0.033
5	C1-C2-C3-C4 -125°; C2-C3-C4-C5 60°; C3-C4-C5-O6 -123°; C4-C5-O7-H19 -180°; C2-C3-S8-C9 -64°	0.038

C=C[C@H](CC(=O)O)S/C=C\CO:

conformer	shape	energy above the lowest (eV)
1	C1-C2-C3-C4 4°; C2-C3-C4-C5 -175°; C3-C4-C5-O6 123°; C4-C5-O7-H19 162°; C2-C3-S8-C9 -131°; hydrogen bond O7-H···O12 1.96 Å; hydrogen bond O12-H···O6 2.10 Å	0.000
2	C1-C2-C3-C4 10°; C2-C3-C4-C5 62°; C3-C4-C5-O6 -132°; C4-C5-O7-H19 180°; C2-C3-S8-C9 63°	0.045
3	C1-C2-C3-C4 -124°; C2-C3-C4-C5 -65°; C3-C4-C5-O6 62°; C4-C5-O7-H19 180°; C2-C3-S8-C9 -170°	0.046
4	C1-C2-C3-C4 8°; C2-C3-C4-C5 169°; C3-C4-C5-O6 -36°; C4-C5-O7-H19 178°; C2-C3-S8-C9 60°	0.064
5	C1-C2-C3-C4 -126°; C2-C3-C4-C5 177°; C3-C4-C5-O6 130°; C4-C5-O7-H19 180°; C2-C3-S8-C9 -69°	0.077